Computed conformers (isolated molecules, atoms numbered as in the SMILES, hydrogens last, from a machine-learned potential, ±0.004 eV)

C[C@@H](O)C[C@@H]1c2ncsc2S[C@]1(C)F

conformer  shape                                                                                    ΔE (eV)
1          C1-C2-O3-H19 161°; C1-C2-C4-C5 -77°; C2-C4-C5-C6 -92°; hydrogen bond O3-H···N7 2.04 Å    0.000
2          C1-C2-O3-H19 71°; C1-C2-C4-C5 -44°; C2-C4-C5-C6 -69°; hydrogen bond O3-H···N7 1.93 Å     0.006
3          C1-C2-O3-H19 -151°; C1-C2-C4-C5 -162°; C2-C4-C5-C6 -49°; hydrogen bond O3-H···N7 2.15 Å  0.009
4          C1-C2-O3-H19 51°; C1-C2-C4-C5 173°; C2-C4-C5-C6 -80°                                     0.053

C[C@@H](O)C[C@H]1c2ncsc2S[C@@]1(C)F

conformer  shape                                                                                  ΔE (eV)
1          C1-C2-O3-H19 173°; C1-C2-C4-C5 159°; C2-C4-C5-C6 73°; hydrogen bond O3-H···N7 1.90 Å   0.000
2          C1-C2-O3-H19 88°; C1-C2-C4-C5 -169°; C2-C4-C5-C6 91°; hydrogen bond O3-H···N7 2.03 Å   0.024
3          C1-C2-O3-H19 54°; C1-C2-C4-C5 -175°; C2-C4-C5-C6 177°                                  0.084
4          C1-C2-O3-H19 -174°; C1-C2-C4-C5 169°; C2-C4-C5-C6 74°; hydrogen bond O3-H···N7 2.00 Å  0.087
5          C1-C2-O3-H19 -175°; C1-C2-C4-C5 62°; C2-C4-C5-C6 71°                                   0.123

C[C@@H](O)C[C@H]1c2ncsc2S[C@]1(C)F

conformer  shape                                                                                 ΔE (eV)
1          C1-C2-O3-H19 177°; C1-C2-C4-C5 157°; C2-C4-C5-C6 70°; hydrogen bond O3-H···N7 1.91 Å  0.000
2          C1-C2-O3-H19 -58°; C1-C2-C4-C5 57°; C2-C4-C5-C6 59°                                   0.024
3          C1-C2-O3-H19 -71°; C1-C2-C4-C5 172°; C2-C4-C5-C6 -43°                                 0.080
4          C1-C2-O3-H19 -159°; C1-C2-C4-C5 -170°; C2-C4-C5-C6 177°                               0.093
5          C1-C2-O3-H19 -54°; C1-C2-C4-C5 -174°; C2-C4-C5-C6 160°                                0.101

C[C@@H](O)CC[C@@]1(Br)[C@@H](C(N)=O)S[C@]1(C(=O)O)C(=O)CNC/C=N/O

conformer  shape                                                                                                                         ΔE (eV)
1          C1-C2-O3-H29 -55°; C1-C2-C4-C5 -69°; C2-C4-C5-C6 169°; C4-C5-C6-Br7 52°; C6-C8-C9-N10 95°; hydrogen bond O16-H···O18 1.65 Å   0.000
2          C1-C2-O3-H29 58°; C1-C2-C4-C5 -58°; C2-C4-C5-C6 179°; C4-C5-C6-Br7 -55°; C6-C8-C9-N10 -88°; hydrogen bond O16-H···N20 1.67 Å  0.122
3          C1-C2-O3-H29 -49°; C1-C2-C4-C5 72°; C2-C4-C5-C6 -170°; C4-C5-C6-Br7 -53°; C6-C8-C9-N10 88°                                    0.134
4          C1-C2-O3-H29 -60°; C1-C2-C4-C5 179°; C2-C4-C5-C6 -173°; C4-C5-C6-Br7 56°; C6-C8-C9-N10 88°                                    0.150
5          C1-C2-O3-H29 -177°; C1-C2-C4-C5 179°; C2-C4-C5-C6 -169°; C4-C5-C6-Br7 -55°; C6-C8-C9-N10 83°                                  0.166

C[C@@H](O)CC[C@]1(Br)[C@@H](C(N)=O)S[C@@]1(C(=O)O)C(=O)CNC/C=N/O

conformer  shape                                                                                                                           ΔE (eV)
1          C1-C2-O3-H29 56°; C1-C2-C4-C5 179°; C2-C4-C5-C6 178°; C4-C5-C6-Br7 -66°; C6-C8-C9-N10 106°                                      0.000
2          C1-C2-O3-H29 175°; C1-C2-C4-C5 64°; C2-C4-C5-C6 166°; C4-C5-C6-Br7 59°; C6-C8-C9-N10 100°                                       0.002
3          C1-C2-O3-H29 60°; C1-C2-C4-C5 177°; C2-C4-C5-C6 180°; C4-C5-C6-Br7 -68°; C6-C8-C9-N10 108°                                      0.013
4          C1-C2-O3-H29 -146°; C1-C2-C4-C5 -161°; C2-C4-C5-C6 -81°; C4-C5-C6-Br7 164°; C6-C8-C9-N10 109°; hydrogen bond O3-H···O11 1.93 Å  0.083
5          C1-C2-O3-H29 -177°; C1-C2-C4-C5 -64°; C2-C4-C5-C6 -103°; C4-C5-C6-Br7 -57°; C6-C8-C9-N10 109°; hydrogen bond O3-H···O18 1.97 Å  0.095

C[C@@H](O)Cc1cc(Cl)c(O)c([N+](=O)[O-])c1/C=C(/CN)c1c[nH]nn1

conformer  shape                                                                                                                               ΔE (eV)
1          C1-C2-O3-H29 -60°; C1-C2-C4-C5 178°; C2-C4-C5-C6 -85°; C7-C9-O10-H33 -169°; C9-C11-N12-O13 -30°; hydrogen bond O10-H···O13 1.75 Å   0.000
2          C1-C2-O3-H29 179°; C1-C2-C4-C5 -179°; C2-C4-C5-C6 101°; C7-C9-O10-H33 170°; C9-C11-N12-O13 -156°; hydrogen bond O10-H···O14 1.72 Å  0.069
3          C1-C2-O3-H29 -52°; C1-C2-C4-C5 65°; C2-C4-C5-C6 -104°; C7-C9-O10-H33 -170°; C9-C11-N12-O13 -20°; hydrogen bond O10-H···O13 1.71 Å   0.087
4          C1-C2-O3-H29 178°; C1-C2-C4-C5 -58°; C2-C4-C5-C6 94°; C7-C9-O10-H33 169°; C9-C11-N12-O13 28°; hydrogen bond O10-H···O13 1.74 Å      0.092
5          C1-C2-O3-H29 -166°; C1-C2-C4-C5 -168°; C2-C4-C5-C6 -42°; C7-C9-O10-H33 169°; C9-C11-N12-O13 36°; hydrogen bond O10-H···O13 1.78 Å   0.098